Conformers (computed, gas phase, atoms numbered as in the SMILES, hydrogens last, ±0.4 kJ/mol)

c1ncc2c(n1)NC[C@@H]1CCNC[C@H]1C2

conformer	shape	energy above the lowest (kJ/mol)
1	C8 on C9 equatorial; C15 on C14 equatorial	0.0
2	C8 on C9 equatorial; C15 on C14 equatorial	9.6
3	C8 on C9 equatorial; C15 on C14 equatorial	12.4
4	differs in other angles	27.2
5	differs in other angles	33.4

c1ncc2c(n1)NC[C@@H]2SC[C@@H]1CCCCOC1

conformer	shape	energy above the lowest (kJ/mol)
1	C8-C9-S10-C11 -62°; C9-S10-C11-C12 -177°; S10-C11-C12-C13 -72°	0.0
2	C8-C9-S10-C11 -61°; C9-S10-C11-C12 -176°; S10-C11-C12-C13 -176°	1.3
3	C8-C9-S10-C11 -167°; C9-S10-C11-C12 98°; S10-C11-C12-C13 -171°	3.0
4	C8-C9-S10-C11 -67°; C9-S10-C11-C12 -172°; S10-C11-C12-C13 -69°	5.7

c1ncc2c(n1)NC[C@@H]2SC[C@H]1CCCCOC1

conformer	shape	energy above the lowest (kJ/mol)
1	C8-C9-S10-C11 -66°; C9-S10-C11-C12 135°; S10-C11-C12-C13 163°	0.0
2	C8-C9-S10-C11 -63°; C9-S10-C11-C12 168°; S10-C11-C12-C13 156°	1.0
3	C8-C9-S10-C11 -71°; C9-S10-C11-C12 83°; S10-C11-C12-C13 57°	2.6
4	C8-C9-S10-C11 74°; C9-S10-C11-C12 95°; S10-C11-C12-C13 173°	2.6
5	C8-C9-S10-C11 -56°; C9-S10-C11-C12 -82°; S10-C11-C12-C13 175°	5.3

c1ncc2c(n1)NCCCN2

conformer	shape	energy above the lowest (kJ/mol)
1	differs in other angles	0.0
2	differs in other angles	2.3